Isomers, computed (isolated molecules, 298.15 K)

C8H7FO3 (±0.2 kcal/mol):

| isomer | ΔH relative to the lowest isomer listed (kcal/mol) |
| --- | --- |
| O=C1OC[C@@H](c2ccco2)[C@H]1F | 1.6 |
| O=C1OC[C@@H](c2ccco2)[C@@H]1F | 0.0 |

C10H7N3O2 (±0.7 kcal/mol):

| isomer | ΔH relative to the lowest isomer listed (kcal/mol) |
| --- | --- |
| N#C/C=C/C=N/c1ccc([N+](=O)[O-])cc1 | 96.0 |
| O=[N+]([O-])c1ccc(-c2ccncn2)cc1 | 69.0 |
| O=C(Oc1ccccc1)c1ccnnn1 | 55.3 |
| N#C[C@@H]1C(=O)NC(=O)[C@H]1c1ccncc1 | 0.0 |

C15H29FN4O2S (±0.3 kcal/mol):

| isomer | ΔH relative to the lowest isomer listed (kcal/mol) |
| --- | --- |
| CN[C@@]1(C(C)C)N[C@@H]2CS[C@](F)(C(=O)OC)C[C@H]2[C@@H](N(C)C)N1 | 4.9 |
| CN[C@@]1(C(C)C)N[C@H]2CS[C@@](F)(C(=O)OC)C[C@@H]2[C@H](N(C)C)N1 | 4.6 |
| CN[C@@]1(C(C)C)N[C@@H](N(C)C)[C@H]2C[C@](F)(C(=O)OC)SC[C@H]2N1 | 2.9 |
| CN[C@@]1(C(C)C)N[C@@H]2CS[C@@](F)(C(=O)OC)C[C@@H]2[C@@H](N(C)C)N1 | 0.0 |

C10H15N3 (±0.2 kcal/mol):

| isomer | ΔH relative to the lowest isomer listed (kcal/mol) |
| --- | --- |
| C/N=C(\CN)Cc1ccc(N)cc1 | 1.2 |
| C/N=C(/CN)Cc1ccc(N)cc1 | 0.0 |